## Computed conformers (gas phase, atoms numbered as in the SMILES, hydrogens last, ±0.4 kJ/mol)

### CC/C=C(/C1CC1)[Si](C)(C)C

conformer: shape | energy above the lowest (kJ/mol)
- 1: C1-C2-C3-C4 -111°; C3-C4-C5-C6 99°; C3-C4-Si8-C9 -70° | 0.0
- 2: C1-C2-C3-C4 115°; C3-C4-C5-C6 97°; C3-C4-Si8-C9 61° | 0.3
- 3: C1-C2-C3-C4 -96°; C3-C4-C5-C6 -27°; C3-C4-Si8-C9 -24° | 4.7

### N#C[C@H](CO)C(=O)O

- 1: C2-C3-C4-O5 173°; C3-C4-O5-H12 71°; C2-C3-C6-O7 127°; C3-C6-O8-H13 -180°; hydrogen bond O5-H···O7 2.19 Å | 0.0
- 2: C2-C3-C4-O5 -61°; C3-C4-O5-H12 -69°; C2-C3-C6-O7 122°; C3-C6-O8-H13 179°; hydrogen bond O5-H···O7 2.19 Å | 4.3
- 3: C2-C3-C4-O5 -63°; C3-C4-O5-H12 71°; C2-C3-C6-O7 -178°; C3-C6-O8-H13 179° | 7.1
- 4: C2-C3-C4-O5 61°; C3-C4-O5-H12 -72°; C2-C3-C6-O7 130°; C3-C6-O8-H13 -179° | 7.7